## Calculated conformers (gas phase, atoms numbered as in the SMILES, hydrogens last, ±0.4 kJ/mol)

### N[C@H]1c2nc[nH]c2[C@]1(Br)/N=C/[C@@H]1OCSC[C@@H]1OCC(F)(F)F

conformer	shape	energy above the lowest (kJ/mol)
1	H24-N1-C2-C3 -50°; C7-C8-N10-C11 125°; N10-C11-C12-O13 -166°; C16-C17-O18-C19 52°; C17-O18-C19-C20 76°; C11 on C12 equatorial; O18 on C17 axial	0.00
2	H24-N1-C2-C3 -33°; C7-C8-N10-C11 140°; N10-C11-C12-O13 0°; C16-C17-O18-C19 86°; C17-O18-C19-C20 94°; C11 on C12 axial; O18 on C17 equatorial	16.06
3	H24-N1-C2-C3 81°; C7-C8-N10-C11 -145°; N10-C11-C12-O13 -154°; C16-C17-O18-C19 48°; C17-O18-C19-C20 70°; C11 on C12 equatorial; O18 on C17 axial	22.88
4	H24-N1-C2-C3 -41°; C7-C8-N10-C11 -143°; N10-C11-C12-O13 4°; C16-C17-O18-C19 88°; C17-O18-C19-C20 94°; C11 on C12 axial; O18 on C17 equatorial	26.52
5	H24-N1-C2-C3 -39°; C7-C8-N10-C11 -154°; N10-C11-C12-O13 -133°; C16-C17-O18-C19 171°; C17-O18-C19-C20 -163°; C11 on C12 axial; O18 on C17 equatorial	27.48

### N[C@H]1c2nc[nH]c2[C@]1(Br)/N=C\[C@@H]1OCSC[C@@H]1OCC(F)(F)F

conformer	shape	energy above the lowest (kJ/mol)
1	H24-N1-C2-C3 -171°; C7-C8-N10-C11 61°; N10-C11-C12-O13 -89°; C16-C17-O18-C19 61°; C17-O18-C19-C20 68°; C11 on C12 axial; O18 on C17 equatorial; hydrogen bond N6-H···O13 2.23 Å	0.00
2	H24-N1-C2-C3 -29°; C7-C8-N10-C11 61°; N10-C11-C12-O13 -81°; C16-C17-O18-C19 162°; C17-O18-C19-C20 -169°; C11 on C12 axial; O18 on C17 equatorial; hydrogen bond N6-H···O13 2.23 Å	0.72
3	H24-N1-C2-C3 -33°; C7-C8-N10-C11 -159°; N10-C11-C12-O13 -108°; C16-C17-O18-C19 81°; C17-O18-C19-C20 94°; C11 on C12 axial; O18 on C17 equatorial	2.01
4	H24-N1-C2-C3 -32°; C7-C8-N10-C11 -160°; N10-C11-C12-O13 -110°; C16-C17-O18-C19 73°; C17-O18-C19-C20 160°; C11 on C12 axial; O18 on C17 equatorial	3.41
5	H24-N1-C2-C3 -44°; C7-C8-N10-C11 -161°; N10-C11-C12-O13 -108°; C16-C17-O18-C19 127°; C17-O18-C19-C20 -86°; C11 on C12 axial; O18 on C17 equatorial	4.23

### N[C@H]1c2nc[nH]c2[C@@]1(Br)/N=C/[C@H]1OCSC[C@H]1OCC(F)(F)F

conformer	shape	energy above the lowest (kJ/mol)
1	H24-N1-C2-C3 -176°; C7-C8-N10-C11 -123°; N10-C11-C12-O13 174°; C16-C17-O18-C19 -65°; C17-O18-C19-C20 -156°; C11 on C12 equatorial; O18 on C17 axial	0.00
2	H24-N1-C2-C3 88°; C7-C8-N10-C11 -133°; N10-C11-C12-O13 172°; C16-C17-O18-C19 -74°; C17-O18-C19-C20 -89°; C11 on C12 equatorial; O18 on C17 axial	3.41
3	H24-N1-C2-C3 -55°; C7-C8-N10-C11 -117°; N10-C11-C12-O13 -178°; C16-C17-O18-C19 75°; C17-O18-C19-C20 151°; C11 on C12 equatorial; O18 on C17 axial	3.67
4	H24-N1-C2-C3 -35°; C7-C8-N10-C11 -149°; N10-C11-C12-O13 -124°; C16-C17-O18-C19 -175°; C17-O18-C19-C20 151°; C11 on C12 axial; O18 on C17 equatorial	11.45
5	H24-N1-C2-C3 53°; C7-C8-N10-C11 -9°; N10-C11-C12-O13 -1°; C16-C17-O18-C19 -161°; C17-O18-C19-C20 -176°; C11 on C12 axial; O18 on C17 equatorial	21.33

### N[C@H]1c2nnnc(Cc3ccc4nonc4c3)c2C[C@H]1C(F)F

conformer	shape	energy above the lowest (kJ/mol)
1	H24-N1-C2-C3 75°; N6-C7-C8-C9 102°; C7-C8-C9-C10 -61°; C19-C20-C21-F22 58°	0.00
2	H24-N1-C2-C3 168°; N6-C7-C8-C9 104°; C7-C8-C9-C10 -64°; C19-C20-C21-F22 -64°	0.53
3	H24-N1-C2-C3 143°; N6-C7-C8-C9 -109°; C7-C8-C9-C10 64°; C19-C20-C21-F22 -66°	2.88
4	H24-N1-C2-C3 29°; N6-C7-C8-C9 114°; C7-C8-C9-C10 -54°; C19-C20-C21-F22 50°	3.83
5	H24-N1-C2-C3 168°; N6-C7-C8-C9 -106°; C7-C8-C9-C10 -122°; C19-C20-C21-F22 -65°	7.57

### N[C@H]1c2nnnc(Cc3ccc4nonc4c3)c2C[C@@H]1C(F)F

conformer	shape	energy above the lowest (kJ/mol)
1	H24-N1-C2-C3 -48°; N6-C7-C8-C9 99°; C7-C8-C9-C10 -62°; C19-C20-C21-F22 -57°	0.00
2	H24-N1-C2-C3 69°; N6-C7-C8-C9 -105°; C7-C8-C9-C10 63°; C19-C20-C21-F22 60°	0.41
3	H24-N1-C2-C3 168°; N6-C7-C8-C9 -109°; C7-C8-C9-C10 61°; C19-C20-C21-F22 -59°	4.53
4	H24-N1-C2-C3 69°; N6-C7-C8-C9 108°; C7-C8-C9-C10 137°; C19-C20-C21-F22 60°	5.74
5	H24-N1-C2-C3 68°; N6-C7-C8-C9 -115°; C7-C8-C9-C10 -118°; C19-C20-C21-F22 60°	6.89

### N[C@H]1c2snnc2OC[C@H]1[C@@H](O)/C=C/COB(O)O

conformer	shape	energy above the lowest (kJ/mol)
1	H20-N1-C2-C3 177°; C9-C10-C11-O12 168°; C10-C11-O12-H27 76°; C10-C11-C13-C14 124°; C13-C14-C15-O16 -2°	0.00
2	H20-N1-C2-C3 -62°; C9-C10-C11-O12 173°; C10-C11-O12-H27 173°; C10-C11-C13-C14 -101°; C13-C14-C15-O16 1°	0.53
3	H20-N1-C2-C3 41°; C9-C10-C11-O12 169°; C10-C11-O12-H27 173°; C10-C11-C13-C14 -104°; C13-C14-C15-O16 125°	0.93
4	H20-N1-C2-C3 177°; C9-C10-C11-O12 -74°; C10-C11-O12-H27 179°; C10-C11-C13-C14 -113°; C13-C14-C15-O16 -150°	1.38
5	H20-N1-C2-C3 58°; C9-C10-C11-O12 -60°; C10-C11-O12-H27 175°; C10-C11-C13-C14 113°; C13-C14-C15-O16 111°	11.68